**Calculated deprotonation enthalpies (gas phase, 298.15 K, from a machine-learned potential, ±0.5 kcal/mol)**

C=CCC=CCC#N:

ion formed: atom | deprotonation enthalpy (kcal/mol)
C=CCC=C[CH-]C#N: C | 355.8

C=CCC=CCC(=O)N=[N+]=[N-]:

C=CCC=C[CH-]C(=O)N=[N+]=[N-]: C | 342.7

C=CCC=CCC(N)=O:

C=CCC=C[CH-]C(N)=O: C | 358.1
C=CCC=CCC([NH-])=O: N | 358.7